Distorted molecules, calculated positions (bohr) and forces (hartree/bohr, ±0.00018). Atoms in the order of the SMILES, hydrogens last

C=C/C=C(\C=O)C(C)(C)C

Energy above the relaxed shape: 0.3456 hartree

| atom | x (bohr) | y (bohr) | z (bohr) | Fx (hartree/bohr) | Fy (hartree/bohr) | Fz (hartree/bohr) |
| --- | --- | --- | --- | --- | --- | --- |
| C1 | 6.489 | -2.753 | -0.385 | 0.1224 | -0.1024 | 0.0066 |
| C2 | 4.856 | -1.234 | -1.197 | -0.0814 | 0.0538 | -0.0876 |
| C3 | 2.286 | -1.105 | -0.178 | 0.0343 | 0.0881 | -0.1160 |
| C4 | 0.511 | 0.472 | -1.452 | -0.0191 | -0.2380 | 0.4007 |
| C5 | 0.532 | 1.731 | -3.324 | 0.0255 | 0.1554 | -0.2561 |
| O6 | -1.151 | 2.912 | -4.341 | -0.0526 | 0.0268 | -0.0081 |
| C7 | -2.038 | 0.458 | 1.053 | 0.0030 | -0.1391 | -0.1834 |
| C8 | -2.383 | 2.832 | 1.520 | -0.0388 | 0.3120 | 0.0815 |
| C9 | -4.162 | -0.741 | -0.599 | 0.0300 | 0.2588 | 0.0335 |
| C10 | -1.864 | -1.122 | 3.157 | 0.0918 | -0.0485 | 0.0402 |
| H11 | 6.126 | -3.984 | 1.276 | 0.0095 | 0.0115 | -0.0092 |
| H12 | 8.319 | -3.294 | -1.764 | -0.0488 | 0.0174 | 0.0487 |
| H13 | 5.104 | -0.554 | -3.170 | 0.0022 | 0.0070 | 0.0196 |
| H14 | 2.531 | -2.042 | 1.453 | -0.0334 | -0.0283 | 0.0677 |
| H15 | 2.189 | 1.893 | -4.443 | 0.0383 | -0.0074 | -0.0076 |
| H16 | -0.583 | 3.886 | 2.697 | -0.0424 | -0.0304 | -0.0340 |
| H17 | -4.027 | 3.516 | 3.009 | 0.0314 | -0.0331 | -0.0259 |
| H18 | -3.050 | 4.611 | -0.009 | 0.0288 | -0.0657 | 0.0278 |
| H19 | -4.619 | 0.597 | -2.073 | 0.0123 | -0.0031 | -0.0191 |
| H20 | -5.701 | -0.427 | 0.363 | -0.0915 | -0.0009 | 0.0655 |
| H21 | -4.008 | -2.312 | -1.123 | 0.0328 | -0.2373 | -0.0765 |
| H22 | -1.252 | -3.047 | 2.759 | -0.0137 | -0.0056 | -0.0076 |
| H23 | -3.497 | -1.101 | 4.210 | -0.0376 | 0.0007 | 0.0245 |
| H24 | -0.241 | -0.562 | 4.295 | -0.0031 | 0.0086 | 0.0148 |

NC=C=Cc1cccs1

Energy above the relaxed shape: 0.0232 hartree

| atom | x (bohr) | y (bohr) | z (bohr) | Fx (hartree/bohr) | Fy (hartree/bohr) | Fz (hartree/bohr) |
| --- | --- | --- | --- | --- | --- | --- |
| N1 | -4.995 | 3.394 | 3.613 | -0.0002 | -0.0007 | -0.0005 |
| C2 | -3.155 | 1.518 | 3.989 | 0.0009 | 0.0012 | 0.0004 |
| C3 | -1.015 | 1.317 | 2.756 | 0.0624 | 0.0072 | -0.0175 |
| C4 | 1.344 | 1.238 | 1.627 | -0.1765 | -0.0948 | -0.0437 |
| C5 | 1.571 | -0.477 | -0.661 | 0.0165 | 0.0230 | 0.0221 |
| C6 | 3.777 | -0.736 | -1.995 | -0.0006 | -0.0025 | -0.0031 |
| C7 | 3.557 | -2.432 | -4.064 | 0.0004 | -0.0007 | -0.0009 |
| C8 | 1.186 | -3.430 | -4.261 | 0.0016 | 0.0009 | 0.0003 |
| S9 | -0.786 | -2.320 | -1.941 | -0.0009 | 0.0033 | 0.0047 |
| H10 | -4.811 | 4.293 | 1.943 | 0.0001 | 0.0001 | 0.0002 |
| H11 | -6.769 | 2.738 | 3.824 | -0.0006 | -0.0002 | -0.0002 |
| H12 | -3.551 | 0.235 | 5.535 | -0.0003 | -0.0007 | -0.0005 |
| H13 | 2.782 | 2.174 | 2.189 | 0.0981 | 0.0641 | 0.0388 |
| H14 | 5.487 | 0.262 | -1.500 | -0.0003 | -0.0002 | -0.0001 |
| H15 | 5.080 | -2.891 | -5.340 | -0.0001 | -0.0002 | -0.0002 |
| H16 | 0.493 | -4.756 | -5.639 | -0.0004 | -0.0001 | 0.0002 |

C#CCC(=S)C(=O)OC

Energy above the relaxed shape: 0.1316 hartree

| atom | x (bohr) | y (bohr) | z (bohr) | Fx (hartree/bohr) | Fy (hartree/bohr) | Fz (hartree/bohr) |
| --- | --- | --- | --- | --- | --- | --- |
| C1 | 0.933 | -4.810 | -2.715 | 0.0177 | 0.0549 | 0.1221 |
| C2 | 1.229 | -3.887 | -0.477 | -0.0257 | -0.0899 | -0.2546 |
| C3 | 1.326 | -3.027 | 1.796 | -0.0531 | 0.0456 | 0.2077 |
| C4 | 1.588 | -0.130 | 2.368 | -0.0456 | -0.0333 | -0.0706 |
| S5 | 3.922 | 1.253 | 3.635 | 0.0009 | 0.0063 | 0.0086 |
| C6 | -0.863 | 1.105 | 0.735 | 0.1429 | 0.0294 | 0.0547 |
| O7 | -2.916 | 0.593 | 1.311 | -0.0503 | -0.0014 | -0.0164 |
| O8 | 0.273 | 3.139 | -0.612 | -0.0175 | -0.0561 | 0.0536 |
| C9 | -1.705 | 4.436 | -1.599 | -0.0060 | 0.1250 | -0.0072 |
| H10 | 1.148 | -5.176 | -4.644 | -0.0007 | -0.0069 | -0.0143 |
| H11 | 2.563 | -4.038 | 3.033 | 0.0163 | -0.0060 | 0.0058 |
| H12 | -0.891 | -3.644 | 3.101 | 0.0561 | 0.0198 | -0.0391 |
| H13 | -0.833 | 6.179 | -2.624 | -0.0176 | -0.0366 | 0.0074 |
| H14 | -3.148 | 5.427 | -0.281 | 0.0262 | -0.0270 | -0.0088 |
| H15 | -2.561 | 3.143 | -2.709 | -0.0436 | -0.0238 | -0.0492 |

CC(C)[C@H]1O[C@H]1c1ccncc1

Energy above the relaxed shape: 0.0053 hartree

| atom | x (bohr) | y (bohr) | z (bohr) | Fx (hartree/bohr) | Fy (hartree/bohr) | Fz (hartree/bohr) |
| --- | --- | --- | --- | --- | --- | --- |
| C1 | 1.275 | -1.034 | -4.139 | 0.0348 | 0.0306 | 0.0468 |
| C2 | 0.923 | -2.374 | -1.615 | 0.0011 | 0.0009 | 0.0018 |
| C3 | 1.880 | -5.089 | -1.709 | -0.0002 | 0.0002 | -0.0004 |
| C4 | -1.825 | -2.343 | -0.914 | 0.0000 | -0.0006 | -0.0007 |
| O5 | -2.479 | -2.858 | 1.659 | 0.0001 | -0.0002 | 0.0000 |
| C6 | -2.983 | -0.392 | 0.693 | -0.0001 | 0.0007 | 0.0002 |
| C7 | -1.510 | 1.739 | 1.768 | -0.0002 | -0.0005 | -0.0001 |
| C8 | 0.261 | 1.387 | 3.675 | -0.0002 | 0.0004 | -0.0001 |
| C9 | 1.579 | 3.474 | 4.574 | 0.0003 | 0.0002 | 0.0002 |
| N10 | 1.258 | 5.825 | 3.716 | 0.0000 | -0.0001 | -0.0001 |
| C11 | -0.460 | 6.139 | 1.891 | 0.0001 | 0.0002 | 0.0003 |
| C12 | -1.883 | 4.185 | 0.874 | -0.0002 | -0.0001 | -0.0002 |
| H13 | 0.290 | -1.914 | -5.504 | -0.0367 | -0.0328 | -0.0507 |
| H14 | 0.638 | 0.921 | -4.045 | 0.0007 | 0.0010 | 0.0011 |
| H15 | 3.257 | -1.038 | -4.693 | 0.0005 | 0.0007 | 0.0011 |
| H16 | 1.967 | -1.350 | -0.161 | -0.0001 | -0.0003 | 0.0003 |
| H17 | 0.877 | -6.160 | -3.158 | 0.0000 | -0.0002 | 0.0000 |
| H18 | 1.597 | -6.032 | 0.098 | -0.0002 | -0.0001 | 0.0002 |
| H19 | 3.887 | -5.139 | -2.162 | 0.0001 | 0.0001 | 0.0000 |
| H20 | -3.067 | -3.272 | -2.267 | 0.0000 | 0.0001 | 0.0003 |
| H21 | -4.976 | 0.002 | 0.405 | 0.0001 | 0.0000 | 0.0000 |
| H22 | 0.584 | -0.474 | 4.445 | 0.0001 | -0.0004 | 0.0001 |
| H23 | 2.964 | 3.247 | 6.062 | -0.0002 | 0.0000 | -0.0001 |
| H24 | -0.710 | 8.053 | 1.217 | 0.0000 | 0.0000 | -0.0001 |
| H25 | -3.255 | 4.569 | -0.592 | 0.0001 | 0.0000 | 0.0001 |